Calculated conformers (gas phase, atoms numbered as in the SMILES, hydrogens last, from a machine-learned potential, ±0.4 kJ/mol):

**N#C[C@H]1CC[C@H]([C@@H](N)/C=N\c2nnc[nH]2)c2cnncc21**

conformer,shape,relative energy (kJ/mol)
1,C5-C6-C7-N8 71°; C6-C7-N8-H29 72°; C6-C7-C9-N10 82°; C9-N10-C11-N12 32°,0.00
2,C5-C6-C7-N8 74°; C6-C7-N8-H29 -76°; C6-C7-C9-N10 80°; C9-N10-C11-N12 31°,3.84
3,C5-C6-C7-N8 69°; C6-C7-N8-H29 -73°; C6-C7-C9-N10 83°; C9-N10-C11-N12 29°,16.16

**N#C[C@@H]1CC[C@H](/C=N/O)CC1**

conformer,shape,relative energy (kJ/mol)
1,C5-C6-C7-N8 119°; C7-N8-O9-H19 -180°; C2 on C3 axial; C7 on C6 equatorial,0.00
2,C5-C6-C7-N8 -2°; C7-N8-O9-H19 179°; C2 on C3 axial; C7 on C6 equatorial,2.27
3,C5-C6-C7-N8 4°; C7-N8-O9-H19 179°; C2 on C3 equatorial; C7 on C6 axial,4.63

**N#C[C@@H]1CC[C@H](/C=N\O)CC1**

conformer,shape,relative energy (kJ/mol)
1,C5-C6-C7-N8 161°; C7-N8-O9-H19 -178°; C2 on C3 equatorial; C7 on C6 axial,0.00
2,C5-C6-C7-N8 76°; C7-N8-O9-H19 178°,21.11
3,C5-C6-C7-N8 156°; C7-N8-O9-H19 -178°,21.22
4,C5-C6-C7-N8 -66°; C7-N8-O9-H19 -180°; C2 on C3 equatorial; C7 on C6 axial,25.77

**N#C[C@@H]1CC[C@@H](/C=N/O)CC1**

conformer,shape,relative energy (kJ/mol)
1,C5-C6-C7-N8 -118°; C7-N8-O9-H19 -180°; C2 on C3 equatorial; C7 on C6 equatorial,0.00
2,C5-C6-C7-N8 3°; C7-N8-O9-H19 180°; C2 on C3 equatorial; C7 on C6 equatorial,0.41
3,C5-C6-C7-N8 3°; C7-N8-O9-H19 179°,25.31
4,C5-C6-C7-N8 -122°; C7-N8-O9-H19 -180°,26.00
5,C5-C6-C7-N8 1°; C7-N8-O9-H19 179°,26.17

**N#C[C@H]1CC[C@H](Cl)C[C@]1(O)C(N)=O**

conformer,shape,relative energy (kJ/mol)
1,C8-C9-O10-H22 168°; C8-C9-C11-N12 102°; C9-C11-N12-H23 -1°; C2 on C3 equatorial; Cl7 on C6 equatorial; O10 on C9 axial; C11 on C9 equatorial,0.00
2,C8-C9-O10-H22 -46°; C8-C9-C11-N12 132°; C9-C11-N12-H23 169°; C2 on C3 equatorial; Cl7 on C6 equatorial; O10 on C9 axial; C11 on C9 equatorial,7.38
3,C8-C9-O10-H22 61°; C8-C9-C11-N12 68°; C9-C11-N12-H23 22°; C2 on C3 axial; Cl7 on C6 axial; O10 on C9 equatorial; C11 on C9 axial,15.73
4,C8-C9-O10-H22 177°; C8-C9-C11-N12 62°; C9-C11-N12-H23 174°; C2 on C3 axial; Cl7 on C6 axial; O10 on C9 equatorial; C11 on C9 axial,21.84

**N#C[C@H]1CC[C@H](Cl)C[C@@]1(O)C(N)=O**

conformer,shape,relative energy (kJ/mol)
1,C8-C9-O10-H22 -168°; C8-C9-C11-N12 -103°; C9-C11-N12-H23 1°; C2 on C3 equatorial; Cl7 on C6 equatorial; O10 on C9 equatorial; C11 on C9 axial,0.00
2,C8-C9-O10-H22 48°; C8-C9-C11-N12 -137°; C9-C11-N12-H23 -13°; C2 on C3 equatorial; Cl7 on C6 equatorial; O10 on C9 equatorial; C11 on C9 axial,0.79
3,C8-C9-O10-H22 -29°; C8-C9-C11-N12 -143°; C9-C11-N12-H23 16°; C2 on C3 axial; Cl7 on C6 axial; O10 on C9 axial; C11 on C9 equatorial,1.82
4,C8-C9-O10-H22 94°; C8-C9-C11-N12 89°; C9-C11-N12-H23 174°; C2 on C3 equatorial; Cl7 on C6 equatorial; O10 on C9 equatorial; C11 on C9 axial; hydrogen bond O10-H···O13 1.98 Å,14.92